**Conformers (computed, gas phase, atoms numbered as in the SMILES, hydrogens last, from a machine-learned potential, ±0.4 kJ/mol)**

N#Cc1ccc(S)c(C(N)=O)c1COc1cncc2c1NCCC2:

| conformer | shape | relative energy (kJ/mol) |
| --- | --- | --- |
| 1 | C5-C6-S7-H27 -158°; C6-C8-C9-N10 123°; C8-C9-N10-H28 6°; C8-C12-C13-O14 87°; C12-C13-O14-C15 -164° | 0.0 |
| 2 | C5-C6-S7-H27 160°; C6-C8-C9-N10 -126°; C8-C9-N10-H28 -177°; C8-C12-C13-O14 -91°; C12-C13-O14-C15 -180° | 0.1 |
| 3 | C5-C6-S7-H27 -156°; C6-C8-C9-N10 113°; C8-C9-N10-H28 7°; C8-C12-C13-O14 -37°; C12-C13-O14-C15 170°; hydrogen bond N21-H···O11 2.11 Å | 3.0 |
| 4 | C5-C6-S7-H27 -160°; C6-C8-C9-N10 126°; C8-C9-N10-H28 177°; C8-C12-C13-O14 90°; C12-C13-O14-C15 179° | 3.0 |

N#Cc1ccc2c(C(=O)O[C@]34CCCC[C@H]3CNC4)n[nH]c2c1:

| conformer | shape | relative energy (kJ/mol) |
| --- | --- | --- |
| 1 | C6-C7-C8-O9 1°; C7-C8-O10-C11 179°; C8-O10-C11-C12 -64°; O10 on C11 equatorial; C19 on C11 axial; C17 on C16 equatorial | 0.0 |
| 2 | C6-C7-C8-O9 179°; C7-C8-O10-C11 179°; C8-O10-C11-C12 66°; O10 on C11 equatorial; C19 on C11 axial; C17 on C16 equatorial | 6.7 |
| 3 | C6-C7-C8-O9 -180°; C7-C8-O10-C11 -178°; C8-O10-C11-C12 -63°; O10 on C11 equatorial; C19 on C11 axial; C17 on C16 equatorial | 7.6 |
| 4 | C6-C7-C8-O9 -2°; C7-C8-O10-C11 178°; C8-O10-C11-C12 -70° | 10.4 |

N#Cc1ccc2c(C(=O)O[C@]34CCCC[C@@H]3CNC4)n[nH]c2c1:

| conformer | shape | relative energy (kJ/mol) |
| --- | --- | --- |
| 1 | C6-C7-C8-O9 0°; C7-C8-O10-C11 179°; C8-O10-C11-C12 -66°; O10 on C11 axial; C19 on C11 equatorial; C17 on C16 equatorial | 0.0 |
| 2 | C6-C7-C8-O9 -4°; C7-C8-O10-C11 179°; C8-O10-C11-C12 -65°; O10 on C11 axial; C19 on C11 equatorial; C17 on C16 equatorial | 5.0 |
| 3 | C6-C7-C8-O9 -174°; C7-C8-O10-C11 -179°; C8-O10-C11-C12 -66°; O10 on C11 axial; C19 on C11 equatorial; C17 on C16 equatorial | 5.7 |
| 4 | C6-C7-C8-O9 -173°; C7-C8-O10-C11 -180°; C8-O10-C11-C12 -65°; O10 on C11 axial; C19 on C11 equatorial; C17 on C16 equatorial | 10.0 |

N#Cc1ccc2c([C@H](O)Nc3ccn[nH]3)ncnc2c1:

| conformer | shape | relative energy (kJ/mol) |
| --- | --- | --- |
| 1 | C6-C7-C8-O9 -168°; C7-C8-O9-H24 -14°; C7-C8-N10-C11 -172°; C8-N10-C11-C12 141°; hydrogen bond O9-H···N16 1.97 Å; hydrogen bond N15-H···O9 2.20 Å | 0.0 |
| 2 | C6-C7-C8-O9 -178°; C7-C8-O9-H24 0°; C7-C8-N10-C11 58°; C8-N10-C11-C12 -118°; hydrogen bond O9-H···N16 1.91 Å | 1.2 |
| 3 | C6-C7-C8-O9 -165°; C7-C8-O9-H24 -17°; C7-C8-N10-C11 -169°; C8-N10-C11-C12 -22°; hydrogen bond O9-H···N16 1.99 Å | 6.4 |
| 4 | C6-C7-C8-O9 -53°; C7-C8-O9-H24 -76°; C7-C8-N10-C11 -156°; C8-N10-C11-C12 143° | 6.9 |

N#Cc1ccc2c(c1)N(CCO)[C@H](C=O)[C@H]2/C=N/O:

| conformer | shape | relative energy (kJ/mol) |
| --- | --- | --- |
| 1 | C7-N9-C10-C11 -94°; N9-C10-C11-O12 -73°; C10-C11-O12-H27 43°; N9-C13-C14-O15 -4°; C13-C16-C17-N18 -120°; hydrogen bond O12-H···O15 2.00 Å | 0.0 |
| 2 | C7-N9-C10-C11 89°; N9-C10-C11-O12 60°; C10-C11-O12-H27 -58°; N9-C13-C14-O15 -5°; C13-C16-C17-N18 -124° | 5.1 |
| 3 | C7-N9-C10-C11 -103°; N9-C10-C11-O12 68°; C10-C11-O12-H27 -175°; N9-C13-C14-O15 118°; C13-C16-C17-N18 -123° | 5.4 |
| 4 | C7-N9-C10-C11 -148°; N9-C10-C11-O12 59°; C10-C11-O12-H27 -44°; N9-C13-C14-O15 -138°; C13-C16-C17-N18 3° | 6.4 |

N#Cc1ccc2c(c1)N(CCO)[C@H](C=O)[C@@H]2/C=N/O:

| conformer | shape | relative energy (kJ/mol) |
| --- | --- | --- |
| 1 | C7-N9-C10-C11 -94°; N9-C10-C11-O12 -73°; C10-C11-O12-H27 39°; N9-C13-C14-O15 -6°; C13-C16-C17-N18 123°; hydrogen bond O12-H···O15 2.00 Å | 0.0 |
| 2 | C7-N9-C10-C11 66°; N9-C10-C11-O12 66°; C10-C11-O12-H27 180°; N9-C13-C14-O15 -1°; C13-C16-C17-N18 125° | 4.1 |
| 3 | C7-N9-C10-C11 -91°; N9-C10-C11-O12 -59°; C10-C11-O12-H27 60°; N9-C13-C14-O15 137°; C13-C16-C17-N18 120° | 6.6 |
| 4 | C7-N9-C10-C11 176°; N9-C10-C11-O12 59°; C10-C11-O12-H27 -173°; N9-C13-C14-O15 134°; C13-C16-C17-N18 120° | 8.8 |